## Reaction enthalpies from bond strengths (computed, gas phase, 298.15 K, bond dissociation enthalpies in kcal/mol, ±0.5 kcal/mol)

CC(C)COC(=O)C(O)F + chlorine, ClCl → CC(CCl)COC(=O)C(O)F + hydrogen chloride, Cl; broken C-H in CC(C)COC(=O)C(O)F 102.2, Cl-Cl in chlorine, ClCl 57.8; formed C-Cl in CC(CCl)COC(=O)C(O)F 85.7, H-Cl in hydrogen chloride, Cl 103.0; ΔH 160.0 - 188.7 = -28.7 kcal/mol

CC(O)C(=O)OCC(C)(C)C + water, O → methanol, CO + CC(C)COC(=O)C(C)O; broken C-C in CC(O)C(=O)OCC(C)(C)C 87.6, O-H in water, O 118.6; formed C-O in methanol, CO 91.8, C-H in CC(C)COC(=O)C(C)O 97.0; ΔH 206.2 - 188.8 = 17.4 kcal/mol